Torsional energies, calculated (gas phase, the rest relaxed at each angle, atoms numbered as in the SMILES, hydrogens last, ±0.4 kJ/mol):

CSCN

| C1-S2-C3-N4 angle (degrees) | relative energy (kJ/mol) |
| --- | --- |
| 0 | 19.1 |
| 30 | 10.1 |
| 60 | 0.0 |
| 90 | 3.0 |
| 120 | 9.0 |
| 150 | 6.4 |
| 180 | 3.4 |
| 210 | 6.4 |
| 240 | 9.0 |
| 270 | 3.0 |
| 300 | 0.0 |
| 330 | 10.1 |

C1=C[C@@H]([C@@H]2CO2)CC1

| C2-C3-C4-C5 angle (degrees) | relative energy (kJ/mol) |
| --- | --- |
| 0 | 5.1 |
| 30 | 0.2 |
| 60 | 8.3 |
| 90 | 18.0 |
| 120 | 7.9 |
| 150 | 1.8 |
| 180 | 10.0 |
| 210 | 13.3 |
| 240 | 3.4 |
| 270 | 0.0 |
| 300 | 7.4 |
| 330 | 14.1 |

N=C(N)CF

| N1-C2-C4-F5 angle (degrees) | relative energy (kJ/mol) |
| --- | --- |
| 0 | 20.7 |
| 30 | 21.3 |
| 60 | 22.1 |
| 90 | 15.0 |
| 120 | 5.4 |
| 150 | 0.0 |
| 180 | 1.6 |
| 210 | 0.0 |
| 240 | 5.4 |
| 270 | 15.0 |
| 300 | 22.1 |
| 330 | 21.3 |

CC#C/C=N/C(C)=O

| C4-N5-C6-C7 angle (degrees) | relative energy (kJ/mol) |
| --- | --- |
| 0 | 23.5 |
| 30 | 19.9 |
| 60 | 11.7 |
| 90 | 5.7 |
| 120 | 1.3 |
| 150 | 0.4 |
| 180 | 3.6 |
| 210 | 0.4 |
| 240 | 1.3 |
| 270 | 5.7 |
| 300 | 11.7 |
| 330 | 19.9 |

COCO

| C1-O2-C3-O4 angle (degrees) | relative energy (kJ/mol) |
| --- | --- |
| 0 | 28.4 |
| 30 | 14.4 |
| 60 | 0.1 |
| 90 | 4.3 |
| 120 | 14.8 |
| 150 | 13.8 |
| 180 | 10.3 |
| 210 | 13.8 |
| 240 | 14.8 |
| 270 | 4.3 |
| 300 | 0.1 |
| 330 | 14.4 |